# Computed reaction thermochemistry (isolated molecules, 298.15 K, ±2 to 5 kJ/mol)

reaction	type	reaction enthalpy (kJ/mol)	ΔG (kJ/mol)	log10 K
CS(=O)(=O)N1C=CCC1 + hydrogen chloride, Cl -> CS(=O)(=O)N1CCCC1Cl	addition of hydrogen chloride to the C=C bond	-69	-24	4.1
CS(=O)(=O)N1C=CCC1 + bromine, BrBr -> CS(=O)(=O)N1CCC(Br)C1Br	addition of bromine to the C=C bond	-117	-68	12.0
CS(=O)(=O)N1C=CCC1 + hydrogen bromide, Br -> CS(=O)(=O)N1CCCC1Br	addition of hydrogen bromide to the C=C bond	-77	-32	5.6
CS(=O)(=O)N1C=CCC1 + chlorine, ClCl -> CS(=O)(=O)N1C=CCC1Cl + hydrogen chloride, Cl	chlorination of a saturated carbon	-133	-130	22.8
CS(=O)(=O)N1C=CCC1 + hydrogen chloride, Cl -> CS(=O)(=O)N1CCC(Cl)C1	addition of hydrogen chloride to the C=C bond	-55	-9	1.5
CS(=O)(=O)N1C=CCC1 + chlorine, ClCl -> O=S(=O)(CCl)N1C=CCC1 + hydrogen chloride, Cl	chlorination of a saturated carbon	-96	-94	16.4
CS(=O)(=O)N1C=CCC1 + water, O -> CS(=O)(=O)N1CCCC1O	addition of water to the C=C bond	-63	-15	2.6
CS(=O)(=O)N1C=CCC1 + hydrogen bromide, Br -> CS(=O)(=O)N1CCC(Br)C1	addition of hydrogen bromide to the C=C bond	-63	-16	2.8
CC(=O)CCC(=O)CF + methylamine, CN -> CN=C(CF)CCC(C)=O + water, O	imine formation with methylamine	-1	5	-0.9
CC(=O)CCC(=O)CF + hydrogen cyanide, C#N -> CC(=O)CCC(O)(C#N)CF	addition of hydrogen cyanide to the carbonyl group	-46	1	-0.2
CC(=O)CCC(=O)CF + methylamine, CN -> CN=C(C)CCC(=O)CF + water, O	imine formation with methylamine	-1	4	-0.6
CC(=O)CCC(=O)CF + methanol, CO -> COC(C)(O)CCC(=O)CF	addition of methanol to the carbonyl group	-29	31	-5.4
CC(=O)CCC(=O)CF + hydrogen, [H][H] -> CC(O)CCC(=O)CF	hydrogenation of the C=O bond	-54	-14	2.5
CC(=O)CCC(=O)CF + hydrogen, [H][H] -> CC(=O)CCC(O)CF	hydrogenation of the C=O bond	-69	-31	5.4
CC(=O)CCC(=O)CF + chlorine, ClCl -> CC(=O)CCC(=O)C(F)Cl + hydrogen chloride, Cl	chlorination of a saturated carbon	-117	-113	19.8
CC(=O)CCC(=O)CF + water, O -> CC(O)(O)CCC(=O)CF	hydration of the carbonyl group	-22	31	-5.4
C=C(OCNN)c1nc(C(=O)NCCO)nn1C=Nc1nnno1 + hydrogen bromide, Br -> NNCOC(CBr)c1nc(C(=O)NCCO)nn1C=Nc1nnno1	addition of hydrogen bromide to the C=C bond	-51	2	-0.4
C=C(OCNN)c1nc(C(=O)NCCO)nn1C=Nc1nnno1 + hydrogen chloride, Cl -> CC(Cl)(OCNN)c1nc(C(=O)NCCO)nn1C=Nc1nnno1	addition of hydrogen chloride to the C=C bond	-40	9	-1.7
C=C(OCNN)c1nc(C(=O)NCCO)nn1C=Nc1nnno1 + bromine, BrBr -> NNCOC(Br)(CBr)c1nc(C(=O)NCCO)nn1C=Nc1nnno1	addition of bromine to the C=C bond	-96	-45	7.8
C=C(OCNN)c1nc(C(=O)NCCO)nn1C=Nc1nnno1 -> C=CNC(=O)c1nc(C(=C)OCNN)n(C=Nc2nnno2)n1 + water, O	loss of water	33	-14	2.5
C=C(OCNN)c1nc(C(=O)NCCO)nn1C=Nc1nnno1 + hydrogen, [H][H] -> C=C(OCNN)c1nc(C(=O)NCCO)nn1CNc1nnno1	hydrogenation of the C=N bond	-138	-96	16.9
C=C(OCNN)c1nc(C(=O)NCCO)nn1C=Nc1nnno1 + methane, C -> C=COCNN + Cc1nc(C(=O)NCCO)nn1C=Nc1nnno1	exchange of groups with methane	2	-8	1.4
C=C(OCNN)c1nc(C(=O)NCCO)nn1C=Nc1nnno1 + hydrogen chloride, Cl -> NNCOC(CCl)c1nc(C(=O)NCCO)nn1C=Nc1nnno1	addition of hydrogen chloride to the C=C bond	-47	0	-0.0
C=C(OCNN)c1nc(C(=O)NCCO)nn1C=Nc1nnno1 + hydrogen bromide, Br -> CC(Br)(OCNN)c1nc(C(=O)NCCO)nn1C=Nc1nnno1	addition of hydrogen bromide to the C=C bond	-49	-3	0.5
CSN1CCC(C(N)=O)CC1=O + water, O -> CSN1CCC(C(=O)O)CC1=O + ammonia, N	hydrolysis of the C(=O)-N bond	7	6	-1.0
CSN1CCC(C(N)=O)CC1=O + chlorine, ClCl -> CSN1CCC(C(N)=O)C(Cl)C1=O + hydrogen chloride, Cl	chlorination of a saturated carbon	-109	-107	18.7
CSN1CCC(C(N)=O)CC1=O + methane, C -> CSN1CCC(C)CC1=O + formamide, NC=O	exchange of groups with methane	32	20	-3.5
CSN1CCC(C(N)=O)CC1=O + chlorine, ClCl -> CSN1CC(Cl)C(C(N)=O)CC1=O + hydrogen chloride, Cl	chlorination of a saturated carbon	-123	-122	21.4
CCC1CCN([N+](=O)[O-])C1 + chlorine, ClCl -> CCC1CCN([N+](=O)[O-])C1Cl + hydrogen chloride, Cl	chlorination of a saturated carbon	-130	-127	22.2
CCC1CCN([N+](=O)[O-])C1 + methane, C -> ethane, CC + CC1CCN([N+](=O)[O-])C1	exchange of groups with methane	11	8	-1.4
CCC1CCN([N+](=O)[O-])C1 + chlorine, ClCl -> CCC1CN([N+](=O)[O-])CC1Cl + hydrogen chloride, Cl	chlorination of a saturated carbon	-123	-119	20.9
CC(=O)C1CCCC2CCOC2N1 + water, O -> CC(O)(O)C1CCCC2CCOC2N1	hydration of the carbonyl group	-21	30	-5.3
CC(=O)C1CCCC2CCOC2N1 + chlorine, ClCl -> CC(=O)C1CCCC2CCOC2(Cl)N1 + hydrogen chloride, Cl	chlorination of a saturated carbon	-164	-161	28.3
CC(=O)C1CCCC2CCOC2N1 + hydrogen cyanide, C#N -> CC(O)(C#N)C1CCCC2CCOC2N1	addition of hydrogen cyanide to the carbonyl group	-49	0	0.0
CC(=O)C1CCCC2CCOC2N1 + hydroxylamine, NO -> CC(=NO)C1CCCC2CCOC2N1 + water, O	oxime formation	-41	-35	6.2
CC(=O)C1CCCC2CCOC2N1 + methane, C -> ethane, CC + O=CC1CCCC2CCOC2N1	exchange of groups with methane	44	42	-7.3
CC(=O)C1CCCC2CCOC2N1 + hydrogen, [H][H] -> CC(O)C1CCCC2CCOC2N1	hydrogenation of the C=O bond	-56	-18	3.2
CC(=O)C1CCCC2CCOC2N1 + methanol, CO -> COC(C)(O)C1CCCC2CCOC2N1	addition of methanol to the carbonyl group	-31	26	-4.5
CC(=O)C1CCCC2CCOC2N1 + chlorine, ClCl -> CC(=O)C1CC(Cl)CC2CCOC2N1 + hydrogen chloride, Cl	chlorination of a saturated carbon	-132	-130	22.7
Cc1nc(-c2ccccc2)cs1 + chlorine, ClCl -> ClCc1nc(-c2ccccc2)cs1 + hydrogen chloride, Cl	chlorination of a saturated carbon	-105	-100	17.6
Cc1nc(-c2ccccc2)cs1 + nitric acid, O[N+](=O)[O-] -> Cc1nc(-c2ccccc2)c([N+](=O)[O-])s1 + water, O	nitration of the aromatic ring with nitric acid	-89	-83	14.5
Cc1nc(-c2ccccc2)cs1 + chlorine, ClCl -> Cc1nc(-c2ccccc2)c(Cl)s1 + hydrogen chloride, Cl	chlorination of the aromatic ring	-99	-96	16.9
Cc1nc(-c2ccccc2)cs1 + nitric acid, O[N+](=O)[O-] -> Cc1nc(-c2ccc([N+](=O)[O-])cc2)cs1 + water, O	nitration of the aromatic ring with nitric acid	-130	-124	21.7
Cc1nc(-c2ccccc2)cs1 + chlorine, ClCl -> Cc1nc(-c2ccccc2Cl)cs1 + hydrogen chloride, Cl	chlorination of the aromatic ring	-115	-112	19.6
Cc1cc2ccc(Cl)cc2o1 + nitric acid, O[N+](=O)[O-] -> Cc1cc2c([N+](=O)[O-])cc(Cl)cc2o1 + water, O	nitration of the aromatic ring with nitric acid	-124	-118	20.6
Cc1cc2ccc(Cl)cc2o1 + nitric acid, O[N+](=O)[O-] -> Cc1cc2cc([N+](=O)[O-])c(Cl)cc2o1 + water, O	nitration of the aromatic ring with nitric acid	-99	-93	16.3
Cc1cc2ccc(Cl)cc2o1 + chlorine, ClCl -> Cc1cc2c(Cl)cc(Cl)cc2o1 + hydrogen chloride, Cl	chlorination of the aromatic ring	-122	-120	21.0
Cc1cc2ccc(Cl)cc2o1 + chlorine, ClCl -> ClCc1cc2ccc(Cl)cc2o1 + hydrogen chloride, Cl	chlorination of a saturated carbon	-104	-102	17.8